## Electron affinities of radicals, computed (isolated molecules, 298.15 K, ±2 kJ/mol)

radical: anion | electron affinity (kJ/mol)
CC(C)C[N]C(=O)C[N+](=O)[O-]: CC(C)C[N-]C(=O)C[N+](=O)[O-] | 325.1
CS(=O)[C]1CCC=C1S: CS(=O)[C-]1CCC=C1S | 144.1
CS(=O)C1CCC=C1[S]: CS(=O)C1CCC=C1[S-] | 252.4
[CH2]C(=O)Oc1cnc(N)nc1: [CH2-]C(=O)Oc1cnc(N)nc1 | 224.7
CC(=O)Oc1cnc([NH])nc1: CC(=O)Oc1cnc([NH-])nc1 | 247.5